Computed geometry (isolated molecules, Å, at the energy minimum)

34
C13H17NO3
C 1.357 0.088 1.773
N -0.050 -0.985 -3.654
C 2.072 -0.448 -0.569
O 2.158 0.411 -2.797
H -0.213 1.074 -0.826
H -0.129 2.297 2.318
C -0.898 0.059 -3.473
H -1.187 1.687 -4.788
C -0.209 -0.869 3.492
H 1.265 -2.342 -2.806
C 0.705 -1.451 -2.521
H 0.109 -0.805 0.275
H 2.907 0.232 -0.409
H -2.021 2.506 3.893
H 1.952 -0.791 2.031
C -0.446 1.445 2.902
H -2.765 0.546 5.209
O -1.164 0.476 -2.353
C -1.935 0.456 4.522
H 2.014 0.959 1.823
C 0.220 0.228 2.746
C -1.278 -0.760 4.375
H -1.593 -1.620 4.950
H 0.327 -1.124 -4.574
H -2.593 0.648 -4.596
C 1.706 -0.402 -2.026
C -1.512 0.652 -4.709
H -1.240 0.117 -5.615
C 0.890 -0.038 0.326
O 0.367 1.210 -0.063
H 0.021 -1.728 -1.722
H 2.377 -1.465 -0.304
C -1.515 1.557 3.783
H 0.305 -1.817 3.386

Structure: CC(=O)NCC(=O)C[C@H](O)Cc1ccccc1

25
C7H10F3NO4
H 1.223 2.775 1.066
C -0.021 1.333 1.767
C 0.192 1.891 -0.555
H 1.052 2.448 3.286
C 0.977 0.661 -1.014
H -0.470 1.695 3.802
O 0.150 -2.112 -0.861
H -1.072 -1.708 -2.471
F 0.496 -4.093 -0.084
C -0.640 -1.182 -1.622
C 0.367 -0.148 -2.132
O 2.035 0.382 -0.504
H 0.503 2.734 -1.173
F -1.286 -3.079 0.548
H -0.174 0.508 -2.814
H -1.365 -0.311 -0.046
O -0.775 0.413 1.474
C -0.449 -3.249 -0.471
F -1.144 -3.827 -1.458
H -0.872 1.737 -0.716
C 0.415 1.574 3.183
H 1.160 -0.664 -2.668
N 0.436 2.199 0.830
H 0.948 0.692 3.530
O -1.687 -0.667 -0.897

Structure: CC(=O)NCC(=O)C[C@H](O)OC(F)(F)F

23
C7H11FO4
O 0.199 0.743 -1.406
C 0.533 -0.662 2.504
H -1.551 1.053 1.378
H -1.697 0.103 -0.988
O -1.592 2.156 -0.908
O -1.025 0.826 -3.284
H -1.918 2.140 -1.815
H 1.076 -2.120 3.996
F -0.892 -2.174 3.611
C 0.042 0.669 -2.738
O -0.410 -1.546 0.500
H 2.088 1.098 -3.129
C -0.208 -0.569 1.184
H 1.682 -0.613 -3.136
C 1.335 0.375 -3.432
H 0.185 0.113 3.188
H 1.585 -0.449 2.293
H 0.090 1.554 1.020
C -1.035 0.910 -0.676
H 0.594 -2.810 2.421
C 0.406 -2.019 3.144
H 1.185 0.411 -4.505
C -0.671 0.810 0.779

Structure: CC(=O)O[C@H](O)CC(=O)CCF

24
C7H12O5
H 2.482 0.347 4.014
O 0.783 -0.111 -1.366
C -0.454 -2.106 -2.812
C 1.226 0.998 2.435
H -0.337 3.002 1.834
H 0.746 -0.767 -3.477
O 0.288 0.524 1.597
C -0.228 1.508 0.675
C -0.410 -0.208 -1.160
H 0.347 -2.629 -2.286
H -1.650 1.485 -0.897
H 0.993 -0.612 3.804
O 1.547 2.162 2.471
C -1.250 -1.269 -1.828
H -1.101 -2.852 -3.269
H -1.683 -1.897 -1.043
O -0.969 2.474 1.334
H -2.087 -0.777 -2.329
H 2.319 -0.803 2.666
H -1.911 0.246 0.316
H 0.628 1.934 0.155
C 1.797 -0.085 3.295
O 0.066 -1.323 -3.868
C -1.140 0.760 -0.259

Structure: CC(=O)O[C@H](O)CC(=O)CCO

33
C13H16O4
H -1.443 3.023 0.761
H 0.253 3.542 0.610
C 0.298 -0.985 -3.795
H -1.861 0.743 1.743
H 0.497 -0.331 3.346
O 0.928 -2.689 2.535
C -1.041 0.895 2.444
H 0.243 -2.813 -0.432
O -1.334 -1.268 3.326
H -0.616 -1.115 -4.370
H 2.192 0.410 -2.435
C 1.023 1.489 -1.004
H 1.792 -3.397 0.223
C 0.099 -0.007 -2.671
C -0.399 -0.437 2.736
H -2.348 1.391 -0.774
C 1.194 0.614 -2.067
C -0.030 1.896 1.918
C -0.410 2.682 0.680
H -1.450 1.289 3.375
H -0.857 -2.062 3.593
H 1.616 -1.721 -0.385
C -1.172 0.290 -2.189
H 0.591 -1.963 -3.409
H -2.038 -0.170 -2.649
H 1.084 -0.651 -4.470
C 1.131 -2.542 0.138
H 1.884 1.950 -0.537
O 0.019 -0.948 1.451
C 0.709 -2.098 1.503
C -0.254 1.780 -0.521
O 1.047 2.033 2.454
C -1.348 1.173 -1.127

Structure: CC(=O)O[C@H](O)CC(=O)Cc1ccc(C)cc1

31
C10H18O3
H 3.875 -1.731 -0.033
C -3.163 2.937 -1.145
H 0.008 -1.068 2.514
C -2.516 2.404 0.050
H 2.378 0.878 -0.817
O 0.571 -1.502 1.864
H -0.474 0.468 -0.662
H 2.936 -2.098 1.423
H -3.290 4.005 -1.256
C 1.809 -1.111 -0.147
H 1.070 -3.143 -0.003
C -1.550 0.414 1.147
C 1.336 -2.421 -0.773
H -1.051 -1.122 -0.206
C -2.806 1.012 0.548
H -3.157 0.407 -0.288
H 1.241 0.067 -1.900
H 0.471 -2.270 -1.421
H 2.132 -2.847 -1.385
O -1.805 2.486 -1.190
H 3.455 -0.442 1.099
H -3.570 1.052 1.324
H -3.867 2.312 -1.679
H -2.167 3.106 0.800
C -0.577 -0.216 0.183
H 2.927 -0.432 -1.860
C 2.097 -0.086 -1.243
O -1.344 0.485 2.343
H 1.174 0.373 1.250
C 0.761 -0.552 0.826
C 3.096 -1.364 0.637

Structure: CC(C)(C)[C@H](O)CC(=O)C[C@@H]1CO1